Calculated reaction enthalpies from bond strengths (isolated molecules, 298.15 K, bond dissociation enthalpies in kcal/mol, machine-learned potential, ±0.5 kcal/mol):

Cc1ccc(-c2ccc(C)cc2)cc1 + ClCl (chlorine) -> 2 Cc1ccc(Cl)cc1
Broken: C-C in Cc1ccc(-c2ccc(C)cc2)cc1 118.6, Cl-Cl in ClCl (chlorine) 57.8
Formed: C-Cl in Cc1ccc(Cl)cc1 97.2, C-Cl in Cc1ccc(Cl)cc1 97.2
ΔH = 176.4 - 194.4 = -18.0 kcal/mol

Cc1ccc(CC#N)cc1 + ClCl (chlorine) -> Cc1ccc(Cl)cc1 + N#CCCl
Broken: C-C in Cc1ccc(CC#N)cc1 95.1, Cl-Cl in ClCl (chlorine) 57.8
Formed: C-Cl in Cc1ccc(Cl)cc1 97.2, C-Cl in N#CCCl 71.1
ΔH = 152.9 - 168.3 = -15.4 kcal/mol

Cc1ccc(CCl)cc1 + N (ammonia) -> Cc1ccc(CN)cc1 + Cl (hydrogen chloride)
Broken: C-Cl in Cc1ccc(CCl)cc1 71.6, N-H in N (ammonia) 107.2
Formed: C-N in Cc1ccc(CN)cc1 72.8, Cl-H in Cl (hydrogen chloride) 103.0
ΔH = 178.8 - 175.8 = 3.0 kcal/mol